**Enthalpies of isomers (computed, isolated molecules, 298.15 K)**

**C7H13N3S (±0.2 kcal/mol)**

isomer	relative enthalpy (kcal/mol)
C[C@H]1CCSC[C@@H]1NNC#N	0.2
C[C@H]1CCSC[C@H]1NNC#N	0.0

**C13H17NOS (±0.7 kcal/mol)**

isomer	relative enthalpy (kcal/mol)
CC[C@H](C(C)=O)c1c(N)ccc2c1CCS2	0.0
O=C(c1cncs1)[C@H]1CC[C@H]2CCCC[C@@H]21	6.1
CCSc1cccc(/C=N/[C@H]2CCCO2)c1	25.4
CSc1ccc(CCOC(C)C)c(C#N)c1	20.4

**C16H17N2O3PS (±0.3 kcal/mol)**

isomer	relative enthalpy (kcal/mol)
COC(=O)C#C[C@]1(C#CP(C)C)C[C@@H](Sc2cnccn2)CO1	0.0
COC(=O)C#C[C@]1(C#CP(C)C)C[C@H](Sc2cnccn2)CO1	0.3

**C15H20N4 (±0.3 kcal/mol)**

isomer	relative enthalpy (kcal/mol)
C[C@H](C#Cc1ccncn1)[C@@H]1C[C@H]2CNCC[C@@H]2N1	1.2
C[C@H](C#Cc1ccncn1)[C@H]1C[C@H]2CNCC[C@H]2N1	0.0
C[C@H](C#Cc1ccncn1)[C@H]1C[C@H]2CNCC[C@@H]2N1	1.3
C[C@H](C#Cc1ccncn1)[C@H]1C[C@@H]2CNCC[C@@H]2N1	0.1